## Geometry of O=CC1CCC1, C5H8O (calculated, gas phase, Å, at the energy minimum)

14
O=CC1CCC1 C5H8O
O -1.566 1.724 0.664
C -0.409 1.704 0.317
C 0.224 0.629 -0.512
C -0.705 -0.558 -0.823
C -0.131 -1.289 0.412
C 1.068 -0.313 0.399
H 0.284 2.503 0.644
H 0.764 1.098 -1.336
H -0.426 -1.047 -1.754
H -1.769 -0.340 -0.821
H 0.095 -2.347 0.311
H -0.760 -1.138 1.286
H 1.922 -0.716 -0.140
H 1.408 0.089 1.353

Rotational constants (GHz): 6.627, 2.975, 2.688